## Computed geometry (gas phase, Å, at the energy minimum)

### C1CC([C@@H]2CC[C@H]([C@H]3CO3)CC2)C1, C12H20O

33
C1CC([C@@H]2CC[C@H]([C@H]3CO3)CC2)C1 C12H20O
C 1.803 -0.929 -0.635
C -2.955 0.390 0.114
H 1.050 -1.339 1.992
H 2.613 0.276 0.958
H 0.087 -0.296 -1.764
H -3.422 -0.450 0.633
H -3.197 0.332 -0.945
H 2.911 -1.247 -2.495
C -1.468 0.514 0.524
H 2.163 -1.867 -0.193
C 2.810 -0.533 -1.682
C 1.645 0.081 0.497
H -0.222 -2.677 0.123
H -3.133 2.569 0.174
H 2.764 1.658 -1.397
H -1.281 2.357 1.844
C -3.221 1.720 0.851
H -2.095 0.955 2.566
H -4.145 1.814 1.418
H 3.535 1.108 -2.967
H 0.564 -1.953 -2.082
H -1.531 -1.879 -0.731
C -0.561 -1.710 -0.257
H 0.534 0.302 2.337
H -1.329 -1.240 1.685
H -0.930 1.068 -0.249
C -1.910 1.494 1.636
H 1.287 1.030 0.090
C 0.450 -1.212 -1.287
C -0.719 -0.745 0.921
C 0.648 -0.430 1.534
O 4.065 -0.012 -1.238
C 3.190 0.849 -1.975

Rotational constants (GHz): 1.637, 0.406, 0.393

### C1CC([C@@H]2CC[C@@H]([C@H]3CO3)CC2)C1, C12H20O

33
C1CC([C@@H]2CC[C@@H]([C@H]3CO3)CC2)C1 C12H20O
C -1.356 -1.383 -0.081
H 2.119 0.437 0.133
O -1.338 -4.158 1.408
C 1.111 -1.460 0.378
H -2.327 -1.764 0.237
H -0.117 2.513 0.717
H -0.449 -1.733 1.826
C -0.798 3.035 -1.282
H 1.000 0.379 1.486
C 0.045 0.695 -0.407
C 1.310 2.963 -0.862
C -0.259 -2.002 0.781
C 0.012 -4.344 1.846
H -0.926 2.505 -2.227
H 2.094 3.247 -0.163
C 0.078 2.204 -0.315
H -1.209 -1.702 -1.119
H 0.232 4.851 -0.629
H -1.770 3.380 -0.934
C -1.321 0.140 -0.012
H 0.404 -5.342 1.701
H 1.883 -1.886 1.022
H -2.096 0.566 -0.653
C -0.288 -3.499 0.693
C 1.141 0.063 0.447
H 0.560 4.513 -2.337
H -1.546 0.459 1.012
H 1.335 -1.782 -0.644
H 0.231 0.421 -1.455
H 1.755 2.412 -1.693
C 0.352 4.062 -1.370
H 0.251 -3.871 2.791
H -0.113 -3.916 -0.296

Rotational constants (GHz): 2.674, 0.324, 0.300

### C1O[C@H]1[C@@H]1CC[C@H]([C@H]2CO2)CC1, C10H16O2

28
C1O[C@H]1[C@@H]1CC[C@H]([C@H]2CO2)CC1 C10H16O2
H 1.800 -0.420 -2.048
H -0.568 -1.391 0.815
H 0.102 1.431 -2.174
H 0.771 1.255 1.526
H 0.206 1.332 3.904
H -2.077 0.271 2.079
H 0.689 -1.170 2.015
C -1.158 0.824 2.257
O -1.379 2.150 2.746
C 0.315 -0.792 1.061
H 2.290 -0.448 0.298
H -1.069 -1.325 -1.485
H 0.641 -1.041 -4.058
C 0.942 -0.392 -1.370
C -0.099 0.670 1.205
H -1.490 0.871 4.442
C -0.832 1.172 3.637
C -0.583 1.225 -0.133
C 0.477 1.060 -1.219
H -1.064 -1.720 -3.950
H 1.634 -2.018 -0.140
C -0.134 -1.489 -3.446
H -0.844 2.277 -0.018
C -0.121 -1.246 -2.006
C 1.380 -0.965 -0.020
O 0.327 -2.496 -2.540
H 1.344 1.673 -0.958
H -1.502 0.703 -0.420

Rotational constants (GHz): 2.395, 0.453, 0.430

### C1O[C@H]1[C@@H]1CC[C@H]([C@@H]2CO2)CC1, C10H16O2

28
C1O[C@H]1[C@@H]1CC[C@H]([C@@H]2CO2)CC1 C10H16O2
H -0.853 1.990 -0.751
H 1.376 -2.165 -1.461
H 1.218 -2.308 -3.961
C 0.491 -1.760 -1.945
C -0.030 1.601 -0.146
C -1.486 -0.145 0.937
C -0.764 -1.230 0.144
C -0.607 1.087 1.176
C -0.230 -0.690 -1.180
H 0.072 -1.629 0.728
C 0.892 1.803 3.153
C 0.480 0.798 2.175
H 0.398 2.767 3.150
H 1.034 0.910 -1.892
H 1.576 0.174 -0.398
H -2.373 0.167 0.379
O -0.324 -2.757 -2.565
C 0.411 -1.855 -3.400
H -1.226 1.871 1.620
H 0.647 2.437 0.043
H -1.832 -0.534 1.895
H 1.892 1.781 3.565
O 0.058 0.705 3.540
H 1.211 0.043 1.907
H -1.437 -2.067 -0.049
H -0.199 -1.138 -3.937
C 0.685 0.509 -0.939
H -1.081 -0.366 -1.790

Rotational constants (GHz): 2.385, 0.454, 0.430

### C1CC1[C@@H]1CC[C@@H]([C@H]2CO2)CC1, C11H18O

30
C1CC1[C@@H]1CC[C@@H]([C@H]2CO2)CC1 C11H18O
C 0.717 3.700 -0.363
C -0.475 -4.286 0.174
H 0.641 1.350 0.943
H -1.795 0.981 1.060
H -1.794 -1.519 1.083
H 1.869 0.968 -1.162
H -0.502 -5.112 0.873
H -0.345 -0.874 1.839
H 1.873 -0.882 0.493
C -0.255 2.571 -0.536
H -1.339 -4.179 -0.470
O 0.786 -4.088 -0.475
H 1.870 -1.538 -1.138
H -0.558 -1.911 -1.019
C 0.002 -1.754 -0.091
H 0.907 -3.104 1.390
H 0.420 0.320 -1.909
C 0.076 1.208 0.012
H -0.810 2.557 -1.468
C 0.951 0.415 -0.956
C -1.190 0.422 0.343
H 1.624 3.489 0.186
H -0.529 3.476 1.465
C 1.273 -0.975 -0.420
H -1.790 0.326 -0.569
C -0.578 3.692 0.407
H 0.827 4.416 -1.163
C 0.336 -3.107 0.464
H -1.339 4.404 0.124
C -0.873 -0.968 0.883

Rotational constants (GHz): 2.982, 0.405, 0.373

### C=C(C)[C@@H]1CC[C@H](C#N)CC1, C10H15N

26
C=C(C)[C@@H]1CC[C@H](C#N)CC1 C10H15N
H 1.335 1.318 2.044
H -1.332 -1.626 -1.640
H -1.632 0.450 -0.227
H 0.599 -1.386 -3.095
C -0.356 -1.199 0.233
H 0.303 1.235 3.474
C -0.347 -1.755 -1.186
H 0.615 -1.387 0.696
H 1.376 0.927 -0.192
H 1.137 1.015 -2.655
H -1.936 1.828 3.078
H 0.809 -0.240 2.650
H -1.104 -1.722 0.831
C 0.494 0.793 2.499
C 2.034 -1.288 -1.609
C -0.731 0.869 1.634
H -0.580 0.658 -2.517
N 3.104 -1.491 -1.218
H -0.126 -2.822 -1.180
H 0.155 2.107 -0.642
C -0.650 0.305 0.237
H -2.745 1.473 1.455
C 0.380 1.040 -0.628
C 0.394 0.495 -2.051
C -1.863 1.419 2.080
C 0.667 -1.015 -2.071

Rotational constants (GHz): 1.967, 0.710, 0.662